Calculated electron affinities of radicals (isolated molecules, 298.15 K, machine-learned potential, ±0.5 kcal/mol)

radical	anion	electron affinity (kcal/mol)
COC(=O)[C]1COC(C(=O)OO)C1	COC(=O)[C-]1COC(C(=O)OO)C1	47.7
COC(=O)C1CO[C](C(=O)OO)C1	COC(=O)C1CO[C-](C(=O)OO)C1	38.9
COC(=O)C1COC(C(=O)O[O])C1	COC(=O)C1COC(C(=O)O[O-])C1	57.7
COC(=O)[C]1COC(C(C)(C)C)C1	COC(=O)[C-]1COC(C(C)(C)C)C1	38.5
COC(=O)[C]1COC(C)C1	COC(=O)[C-]1COC(C)C1	36.9
COC(=O)[C]1COC(C=O)C1	COC(=O)[C-]1COC(C=O)C1	45.7
COC(=O)C1CO[C](C=O)C1	COC(=O)C1CO[C-](C=O)C1	30.6
COC(=O)[C]1COC(CN)C1	COC(=O)[C-]1COC(CN)C1	38.8
COC(=O)C1COC(C[NH])C1	COC(=O)C1COC(C[NH-])C1	22.6
COC(=O)[C]1COC(Cc2ccccc2)C1	COC(=O)[C-]1COC(Cc2ccccc2)C1	38.8
COC(=O)[C]1COC(Cl)C1	COC(=O)[C-]1COC(Cl)C1	44.1
COC(=O)[C]1COC(N(C)C)C1	COC(=O)[C-]1COC(N(C)C)C1	40.1
COC(=O)[C]1COC(NC(C)=O)C1	COC(=O)[C-]1COC(NC(C)=O)C1	46.8
[CH2]C(=O)NC1CC(C(=O)OC)CO1	[CH2-]C(=O)NC1CC(C(=O)OC)CO1	40.0
COC(=O)[C]1COC(OC(C)=O)C1	COC(=O)[C-]1COC(OC(C)=O)C1	43.4
[CH2]C(=O)OC1CC(C(=O)OC)CO1	[CH2-]C(=O)OC1CC(C(=O)OC)CO1	46.7
COC(=O)[C]1COC(OC)C1	COC(=O)[C-]1COC(OC)C1	37.8
COC(=O)[C]1COC(S)C1	COC(=O)[C-]1COC(S)C1	43.8
COC(=O)C1COC([S])C1	COC(=O)C1COC([S-])C1	56.1